Geometry and vibrations of OCCCS[C@@H]1CC[C@@H](F)C1, C8H15FOS, calculated (gas phase, Å, at the energy minimum):

26
C8H15FOS
C -1.565 1.767 1.017
C 1.887 -2.102 -0.749
C 1.127 -1.318 -1.824
H 1.796 -1.045 -2.637
C 0.625 -0.028 -1.119
F 3.469 -0.371 -0.451
H 1.208 -2.745 -0.185
H -0.937 2.352 -0.976
H 2.691 -2.717 -1.147
C 2.403 -1.025 0.179
C -2.468 0.796 1.763
H -2.604 1.812 -0.865
H 2.775 -1.387 1.135
H -1.895 2.785 1.246
C -1.593 1.620 -0.502
H -3.461 0.785 1.297
O -1.941 -0.517 1.847
H -0.550 1.669 1.401
H 1.570 0.921 0.635
H 0.309 -1.893 -2.253
H -2.595 1.130 2.791
H 0.970 0.851 -1.661
S -1.185 -0.006 -1.197
C 1.242 -0.060 0.295
H 0.530 -0.453 1.021
H -1.808 -0.819 0.940

Harmonic vibrations (cm^-1): 19, 46, 69, 107, 144, 166, 191, 241, 300, 343, 363, 389, 430, 485, 544, 607, 659, 680, 787, 833, 836, 854, 877, 921, 925, 933, 957, 997, 1036, 1050, 1061, 1078, 1098, 1112, 1168, 1191, 1215, 1223, 1236, 1269, 1288, 1314, 1322, 1326, 1334, 1356, 1368, 1381, 1386, 1401, 1451, 1461, 1476, 1483, 1492, 1505, 1516, 2993, 3028, 3041, 3057, 3064, 3068, 3075, 3088, 3098, 3105, 3108, 3116, 3124, 3130, 3721
Zero-point energy: 6.145 eV
Entropy at 298.15 K (vibrations below 60 cm^-1 counted as 60): 454.1 J/(mol K)
Rotational constants (GHz): 1.585, 0.537, 0.498